Bonds broken and formed, calculated (gas phase, 298.15 K, bond dissociation enthalpies in kJ/mol, ±2 kJ/mol)

CSC1CCN(C=O)C1 + hydrogen chloride, Cl -> O=CCl + CSC1CCNC1
Broken: C-N in CSC1CCN(C=O)C1 384.5, Cl-H in hydrogen chloride, Cl 431.1
Formed: C-Cl in O=CCl 347.1, N-H in CSC1CCNC1 384.9
ΔH = 815.6 - 732.0 = 83.6 kJ/mol